Calculated proton affinities of NC(=O)c1cc(O)ncn1 (gas phase, 298.15 K, ±0.02 eV):

| ion formed | atom | proton affinity (eV) |
| --- | --- | --- |
| NC(=O)c1cc(O)nc[nH+]1 | N | 9.322 |
| NC(=[OH+])c1cc(O)ncn1 | O | 9.019 |
| NC(=O)c1cc(O)[nH+]cn1 | N | 8.987 |
| NC(=O)c1cc([OH2+])ncn1 | O | 7.173 |